Vibrations (computed, gas phase, harmonic)

c1nnoc1S[C@H]1OC[C@H]2COCC[C@@H]2[C@@H]1OC[C@@H]1CCNC1, C15H23N3O4S:

Harmonic vibrations (cm^-1): 23, 27, 36, 46, 50, 62, 89, 90, 101, 123, 154, 164, 212, 246, 264, 272, 291, 294, 306, 318, 332, 359, 396, 424, 466, 470, 518, 548, 559, 578, 586, 605, 654, 657, 664, 689, 763, 773, 783, 804, 806, 868, 878, 882, 897, 926, 932, 950, 953, 958, 973, 987, 995, 1006, 1021, 1039, 1041, 1052, 1073, 1090, 1102, 1113, 1126, 1129, 1146, 1155, 1162, 1172, 1177, 1191, 1198, 1204, 1233, 1234, 1260, 1265, 1280, 1288, 1290, 1301, 1314, 1320, 1332, 1335, 1341, 1342, 1349, 1355, 1374, 1379, 1386, 1394, 1398, 1410, 1416, 1420, 1422, 1428, 1448, 1454, 1494, 1497, 1500, 1503, 1511, 1519, 1522, 1536, 1538, 2964, 2991, 2995, 2999, 3002, 3007, 3015, 3029, 3044, 3047, 3053, 3064, 3067, 3074, 3075, 3079, 3095, 3098, 3108, 3116, 3124, 3311, 3543
Zero-point energy: 243.4 kcal/mol
Entropy at 298.15 K (vibrations below 60 cm^-1 counted as 60): 633.0 J/(mol K)
Rotational constants (GHz): 0.307, 0.195, 0.136

c1nnoc1S[C@H]1OC[C@@H]2COCC[C@H]2[C@H]1OC[C@H]1CCNC1, C15H23N3O4S:

Harmonic vibrations (cm^-1): 9, 25, 26, 32, 36, 56, 62, 89, 118, 130, 159, 188, 193, 231, 255, 264, 279, 304, 309, 340, 351, 367, 413, 418, 459, 467, 476, 504, 530, 603, 612, 643, 667, 674, 678, 692, 742, 796, 812, 824, 844, 850, 877, 896, 905, 933, 937, 951, 956, 961, 967, 974, 997, 1010, 1015, 1021, 1036, 1052, 1083, 1099, 1108, 1114, 1126, 1134, 1138, 1145, 1152, 1164, 1177, 1183, 1194, 1205, 1221, 1232, 1254, 1259, 1262, 1270, 1290, 1300, 1305, 1312, 1313, 1327, 1328, 1329, 1345, 1353, 1362, 1376, 1387, 1391, 1397, 1401, 1409, 1417, 1419, 1425, 1441, 1442, 1486, 1500, 1503, 1507, 1511, 1515, 1519, 1532, 1553, 2965, 2965, 2970, 2979, 2992, 3014, 3034, 3035, 3040, 3041, 3057, 3063, 3083, 3088, 3096, 3098, 3101, 3104, 3113, 3119, 3119, 3304, 3542
Zero-point energy: 243.2 kcal/mol
Entropy at 298.15 K (vibrations below 60 cm^-1 counted as 60): 635.8 J/(mol K)
Rotational constants (GHz): 0.291, 0.161, 0.112

C1CC[C@H]2CSS[C@@H]2CC1, C8H14S2:

Harmonic vibrations (cm^-1): 91, 112, 162, 199, 252, 313, 315, 346, 381, 423, 453, 510, 531, 592, 714, 746, 778, 802, 846, 864, 910, 930, 960, 1014, 1020, 1044, 1075, 1079, 1134, 1137, 1170, 1196, 1220, 1237, 1258, 1263, 1301, 1308, 1323, 1338, 1373, 1379, 1386, 1389, 1394, 1402, 1471, 1487, 1491, 1496, 1502, 1510, 3020, 3021, 3024, 3027, 3032, 3037, 3047, 3060, 3063, 3068, 3073, 3079, 3083, 3120
Zero-point energy: 132.1 kcal/mol
Entropy at 298.15 K (vibrations below 60 cm^-1 counted as 60): 401.7 J/(mol K)
Rotational constants (GHz): 1.797, 0.744, 0.576

CO[C@H]1C[C@H]2CCC[C@H]2[C@H]1C(F)(F)F, C10H15F3O:

Harmonic vibrations (cm^-1): 53, 71, 94, 107, 133, 158, 207, 246, 279, 296, 300, 340, 369, 397, 484, 530, 542, 575, 620, 700, 732, 774, 784, 815, 866, 899, 916, 929, 939, 970, 989, 1015, 1032, 1038, 1076, 1101, 1122, 1141, 1167, 1171, 1187, 1203, 1210, 1212, 1224, 1255, 1276, 1288, 1310, 1321, 1323, 1333, 1343, 1349, 1356, 1367, 1390, 1406, 1428, 1480, 1488, 1493, 1499, 1503, 1514, 1517, 3002, 3020, 3034, 3045, 3047, 3054, 3060, 3062, 3074, 3078, 3099, 3102, 3106, 3134, 3142
Zero-point energy: 153.4 kcal/mol
Entropy at 298.15 K (vibrations below 60 cm^-1 counted as 60): 467.9 J/(mol K)
Rotational constants (GHz): 0.951, 0.619, 0.490

CO[C@H]1C[C@H]2CCC[C@H]2[C@@H]1C(F)(F)F, C10H15F3O:

Harmonic vibrations (cm^-1): 44, 65, 70, 95, 138, 179, 193, 223, 244, 308, 328, 351, 370, 466, 482, 520, 540, 573, 585, 604, 670, 734, 828, 868, 875, 880, 918, 932, 952, 994, 1006, 1010, 1055, 1061, 1069, 1120, 1133, 1151, 1163, 1176, 1186, 1201, 1214, 1219, 1230, 1240, 1270, 1276, 1295, 1302, 1315, 1333, 1339, 1347, 1357, 1364, 1374, 1399, 1443, 1482, 1493, 1495, 1502, 1506, 1514, 1517, 2984, 3002, 3031, 3035, 3043, 3049, 3059, 3061, 3072, 3091, 3096, 3104, 3108, 3111, 3143
Zero-point energy: 153.2 kcal/mol
Entropy at 298.15 K (vibrations below 60 cm^-1 counted as 60): 472.9 J/(mol K)
Rotational constants (GHz): 0.845, 0.631, 0.420

CO[C@H]1C[C@H]2CCC[C@@H]2[C@H]1C(F)(F)F, C10H15F3O:

Harmonic vibrations (cm^-1): 35, 73, 92, 106, 126, 132, 166, 217, 262, 290, 318, 329, 347, 412, 477, 510, 544, 560, 614, 639, 699, 741, 766, 822, 866, 890, 906, 931, 973, 982, 998, 1014, 1046, 1078, 1124, 1124, 1140, 1151, 1163, 1172, 1185, 1190, 1213, 1224, 1251, 1258, 1274, 1284, 1294, 1316, 1319, 1327, 1328, 1333, 1368, 1386, 1400, 1411, 1440, 1481, 1490, 1494, 1503, 1504, 1517, 1520, 2984, 2998, 3006, 3015, 3045, 3046, 3048, 3056, 3058, 3067, 3097, 3109, 3110, 3123, 3145
Zero-point energy: 153.0 kcal/mol
Entropy at 298.15 K (vibrations below 60 cm^-1 counted as 60): 475.0 J/(mol K)
Rotational constants (GHz): 0.904, 0.607, 0.409